## Tautomeric equilibria (computed, gas phase, 298.15 K, machine-learned potential, ±2 kJ/mol)

tautomer A: tautomer B; ΔH (A to B) (kJ/mol); ΔG (A to B) (kJ/mol)
- CN1CCC(Cc2ccccc2)C=C1O: CN1CCC(Cc2ccccc2)CC1=O; -99.9; -102.1
- CN1CCC(F)C=C1O: CN1CCC(F)CC1=O; -86.9; -88.7
- CN1CCC(N(C)C)C=C1O: CN1CCC(N(C)C)CC1=O; -97.1; -99.6